## Calculated electron affinities of radicals (gas phase, 298.15 K, ±0.5 kcal/mol)

radical: anion, electron affinity (kcal/mol)
- N=CC=C[CH]C(=O)O: N=CC=C[CH-]C(=O)O, 54.3
- [NH]C(=O)c1ccn[nH]1: [NH-]C(=O)c1ccn[nH]1, 77.9
- NC(=O)C1=CC=N[N]1: NC(=O)c1ccn[n-]1, 81.3
- N=CC=CCC([O])=O: N=CC=CCC(=O)[O-], 87.0